# Vibrations (computed, isolated molecules, harmonic)

## CP(C)c1ccc(/C=N/[C@@H]2CCCSC2)cc1, C14H20NPS

Vibrational wavenumbers, cm⁻¹: 18, 29, 36, 47, 68, 116, 125, 171, 180, 200, 213, 232, 243, 272, 284, 325, 335, 356, 373, 387, 406, 421, 461, 493, 534, 578, 644, 684, 690, 710, 730, 735, 786, 814, 828, 836, 845, 860, 863, 884, 889, 922, 949, 965, 967, 968, 990, 1000, 1036, 1066, 1081, 1090, 1099, 1120, 1128, 1130, 1198, 1216, 1237, 1251, 1264, 1288, 1303, 1314, 1322, 1328, 1331, 1342, 1370, 1383, 1387, 1410, 1428, 1466, 1468, 1469, 1471, 1479, 1482, 1486, 1498, 1535, 1600, 1647, 1694, 2968, 3002, 3027, 3029, 3030, 3032, 3037, 3048, 3075, 3085, 3108, 3111, 3117, 3118, 3128, 3128, 3160, 3177, 3190, 3205
Zero-point energy: 195.4 kcal/mol
Entropy at 298.15 K (vibrations below 60 cm^-1 counted as 60): 569.6 J/(mol K)
Rotational constants (GHz): 1.396, 0.106, 0.106

## CP(C)c1ccc(/C=N\[C@@H]2CCCSC2)cc1, C14H20NPS

Vibrational wavenumbers, cm⁻¹: 15, 32, 34, 48, 74, 112, 121, 163, 173, 195, 208, 223, 246, 260, 288, 314, 325, 356, 378, 386, 408, 433, 485, 537, 570, 580, 642, 674, 688, 712, 723, 749, 775, 804, 820, 832, 842, 862, 866, 890, 899, 917, 941, 961, 968, 972, 982, 996, 1036, 1037, 1050, 1078, 1119, 1129, 1133, 1143, 1201, 1208, 1219, 1231, 1255, 1284, 1302, 1316, 1318, 1327, 1337, 1349, 1372, 1383, 1403, 1405, 1432, 1465, 1467, 1477, 1479, 1487, 1490, 1494, 1510, 1531, 1596, 1644, 1682, 3028, 3031, 3037, 3040, 3047, 3049, 3058, 3082, 3088, 3099, 3109, 3111, 3115, 3116, 3129, 3130, 3165, 3178, 3182, 3198
Zero-point energy: 195.7 kcal/mol
Entropy at 298.15 K (vibrations below 60 cm^-1 counted as 60): 569.7 J/(mol K)
Rotational constants (GHz): 0.755, 0.164, 0.151